Enthalpies of isomers (calculated, gas phase, 298.15 K)

**C8H14O2 (±0.5 kcal/mol)**

isomer                  enthalpy above the lowest of these (kcal/mol)
CC(=O)CC(C)CC(C)=O      7.1
CC(C)(C)[C@@H]1CCOC1=O  0.0

**C15H19F3N2O (±0.3 kcal/mol)**

isomer                                             enthalpy above the lowest of these (kcal/mol)
FC(F)(F)c1ocnc1NC/C=C/[C@@H]1C[C@@H]2CCCC[C@@H]21  0.7
FC(F)(F)c1ocnc1NC/C=C/[C@@H]1C[C@@H]2CCCC[C@H]21   5.1
FC(F)(F)c1ocnc1NC/C=C\[C@@H]1C[C@@H]2CCCC[C@@H]21  3.1
FC(F)(F)c1ocnc1NC/C=C/[C@@H]1C[C@H]2CCCC[C@H]21    0.0

**C11H22N3O2P (±0.3 kcal/mol)**

isomer                                               enthalpy above the lowest of these (kcal/mol)
C[P@@](CC(N)=O)[C@H]1CCN[C@@H]2C[C@H](CO)N[C@H]21    2.0
C[P@@](CC(N)=O)[C@@H]1CCN[C@@H]2C[C@H](CO)N[C@@H]12  0.0
C[P@@](CC(N)=O)[C@@H]1CCN[C@H]2C[C@H](CO)N[C@H]21    1.0
C[P@@](CC(N)=O)[C@@H]1CCN[C@H]2C[C@H](CO)N[C@@H]21   3.6

**C10H12F3N3O (±0.3 kcal/mol)**

isomer                                        enthalpy above the lowest of these (kcal/mol)
C[C@@H]1C[C@@H](C(F)(F)F)[C@@H](Cc2cnncn2)O1  3.8
C[C@@H]1C[C@H](C(F)(F)F)[C@@H](Cc2cnncn2)O1   2.1
C[C@@H]1C[C@@H](C(F)(F)F)[C@H](Cc2cnncn2)O1   0.0
C[C@@H]1C[C@H](C(F)(F)F)[C@H](Cc2cnncn2)O1    3.0

**C12H13NO3 (±0.3 kcal/mol)**

isomer                            enthalpy above the lowest of these (kcal/mol)
C=CO[C@@H](/C=C\Oc1ccccc1)C(N)=O  0.2
C=CO[C@@H](/C=C/Oc1ccccc1)C(N)=O  0.0

**C15H20 (±0.7 kcal/mol)**

isomer                      enthalpy above the lowest of these (kcal/mol)
CC(C)c1cccc(/C=C/CC2CC2)c1  2.7
CC(C)C/C=C/c1cccc(C2CC2)c1  1.2
CC(C)/C=C/c1cccc(C2CCC2)c1  0.0